# Conformers of C=C(CO)CO/C=C\S(C)(=O)=O (calculated, gas phase, atoms numbered as in the SMILES, hydrogens last, ±0.4 kJ/mol)

| conformer | shape | energy above the lowest (kJ/mol) |
| --- | --- | --- |
| 1 | C1-C2-C3-O4 -138°; C2-C3-O4-H17 -111°; C1-C2-C5-O6 -133°; C2-C5-O6-C7 -156°; C5-O6-C7-C8 153°; hydrogen bond O4-H···O12 1.95 Å | 0.00 |
| 2 | C1-C2-C3-O4 -143°; C2-C3-O4-H17 66°; C1-C2-C5-O6 100°; C2-C5-O6-C7 118°; C5-O6-C7-C8 -154°; hydrogen bond O4-H···O11 1.93 Å | 3.05 |
| 3 | C1-C2-C3-O4 -114°; C2-C3-O4-H17 65°; C1-C2-C5-O6 10°; C2-C5-O6-C7 81°; C5-O6-C7-C8 -160° | 10.55 |
| 4 | C1-C2-C3-O4 -3°; C2-C3-O4-H17 159°; C1-C2-C5-O6 -125°; C2-C5-O6-C7 70°; C5-O6-C7-C8 -156° | 10.58 |